## Calculated bonds broken and formed (gas phase, 298.15 K, bond dissociation enthalpies in kJ/mol, from a machine-learned potential, ±2 kJ/mol)

C=CCCOC(C)=O + S -> CS + C=CCCOC=O: ΔH 49.7 kJ/mol
  broken: C-C in C=CCCOC(C)=O 394.8, S-H in S 380.5
  formed: C-S in CS 311.1, C-H in C=CCCOC=O 414.5

NCCN=CC[N+](=O)[O-] + OO -> O=[N+]([O-])CC=NCO + NCO: ΔH -234.4 kJ/mol
  broken: C-C in NCCN=CC[N+](=O)[O-] 300.1, O-O in OO 209.5
  formed: C-O in O=[N+]([O-])CC=NCO 357.4, C-O in NCO 386.6